Relaxed molecules: computed positions (Å); atoms in the order of the SMILES, hydrogens last

CS/C=C/C=N/Cc1ccccc1:

26
CS/C=C/C=N/Cc1ccccc1
C 3.30 -3.72 -3.24
S 1.64 -3.94 -2.58
C 1.61 -2.67 -1.40
C 0.50 -2.24 -0.78
C 0.56 -1.22 0.24
N -0.48 -0.81 0.85
C -0.29 0.24 1.84
C -1.09 1.47 1.48
C -2.44 1.36 1.12
C -3.17 2.50 0.81
C -2.58 3.75 0.85
C -1.24 3.87 1.19
C -0.50 2.73 1.50
H 4.04 -3.82 -2.45
H 3.40 -2.75 -3.73
H 3.45 -4.51 -3.97
H 2.58 -2.24 -1.14
H -0.47 -2.65 -1.01
H 1.55 -0.80 0.47
H -0.65 -0.14 2.79
H 0.76 0.51 1.95
H -2.89 0.38 1.08
H -4.21 2.40 0.53
H -3.15 4.63 0.60
H -0.77 4.84 1.22
H 0.55 2.82 1.77

Double bonds: C3=C4, C5=N6
Aromatic bonds: C8:C9, C8:C13, C9:C10, C10:C11, C11:C12, C12:C13

CN(/C=C/Cl)Cc1ccc(C#N)cc1:

25
CN(/C=C/Cl)Cc1ccc(C#N)cc1
C 1.18 -1.70 -0.76
N -0.25 -1.50 -0.76
C -1.01 -2.54 -1.26
C -0.54 -3.64 -1.87
Cl -1.63 -4.79 -2.56
C -0.77 -0.90 0.46
C -0.33 0.53 0.63
C -0.26 1.39 -0.47
C 0.10 2.72 -0.30
C 0.40 3.20 0.98
C 0.78 4.58 1.16
N 1.08 5.68 1.30
C 0.33 2.35 2.08
C -0.03 1.02 1.90
H 1.48 -2.55 -0.14
H 1.53 -1.87 -1.78
H 1.67 -0.80 -0.39
H -2.08 -2.41 -1.16
H 0.50 -3.87 -2.02
H -1.86 -0.93 0.40
H -0.48 -1.48 1.34
H -0.48 1.01 -1.45
H 0.16 3.39 -1.15
H 0.57 2.73 3.06
H -0.07 0.36 2.75

Double bond: C3=C4
Triple bond: C11#N12
Aromatic bonds: C7:C8, C7:C14, C8:C9, C9:C10, C10:C13, C13:C14

C#C/C=C/OCC(=C)OC(C)=O:

22
C#C/C=C/OCC(=C)OC(C)=O
C 1.13 2.47 -3.77
C 1.12 1.87 -2.72
C 1.08 1.16 -1.49
C 2.19 0.62 -0.99
O 2.33 -0.07 0.17
C 1.20 -0.13 1.02
C 0.21 -1.19 0.61
C 0.34 -2.07 -0.36
O -0.89 -1.25 1.47
C -1.83 -0.28 1.32
C -2.95 -0.48 2.29
O -1.74 0.59 0.51
H 1.14 3.00 -4.69
H 0.12 1.07 -0.99
H 3.14 0.68 -1.50
H 1.58 -0.37 2.01
H 0.71 0.84 1.06
H 1.21 -2.05 -0.99
H -0.43 -2.81 -0.54
H -3.67 0.32 2.18
H -3.43 -1.44 2.11
H -2.56 -0.50 3.31

Double bonds: C3=C4, C7=C8, C10=O12
Triple bond: C1#C2